Bonds broken and formed (calculated, isolated molecules, 298.15 K, bond dissociation enthalpies in kcal/mol, ±0.5 kcal/mol)

FC=Cc1ccccc1 + F -> FF + C=Cc1ccccc1; broken F-C in FC=Cc1ccccc1 123.4, F-H in F 136.3; formed F-F in FF 38.3, C-H in C=Cc1ccccc1 110.9; ΔH 259.7 - 149.2 = 110.5 kcal/mol

FCC=CC1CC1 + OO -> OC=CC1CC1 + OCF; broken C-C in FCC=CC1CC1 101.6, O-O in OO 50.1; formed C-O in OC=CC1CC1 109.5, C-O in OCF 103.1; ΔH 151.7 - 212.6 = -60.9 kcal/mol